One bond to hydrogen stretched or pressed, calculated positions (Å) and forces (eV/Å, ±0.009). Atoms in the order of the SMILES, hydrogens last

molecule,bond,relaxed length (Å),length (Å),"force on H, away from its neighbour (eV/Å)",energy above the relaxed shape (eV)
CC(=O)O[C@@H](Cc1ccco1)C(C)(C)C,C5–H19,1.089,0.959,6.380,0.367
CC(=O)OCN(C=O)CP(C)C,C9–H20,1.090,0.959,6.342,0.363

# CC(=O)O[C@@H](Cc1ccco1)C(C)(C)C

Positions:
C1 0.813 2.320 -2.181
C2 0.138 1.777 -0.958
O3 -0.778 2.299 -0.381
O4 0.710 0.611 -0.588
C5 0.116 -0.096 0.520
C6 -0.633 -1.285 -0.078
C7 -1.749 -0.843 -0.950
C8 -1.917 -0.777 -2.294
C9 -3.198 -0.171 -2.514
C10 -3.702 0.085 -1.285
O11 -2.836 -0.321 -0.317
C12 1.226 -0.443 1.520
C13 2.267 -1.378 0.908
C14 0.598 -1.099 2.750
C15 1.903 0.857 1.955
H16 0.380 3.281 -2.435
H17 0.679 1.621 -3.005
H18 1.881 2.423 -2.001
H19 -0.511 0.493 0.944
H20 0.055 -1.886 -0.672
H21 -1.025 -1.911 0.724
H22 -1.214 -1.118 -3.034
H23 -3.674 0.044 -3.454
H24 -4.618 0.527 -0.939
H25 3.089 -1.523 1.610
H26 2.675 -0.960 -0.011
H27 1.846 -2.359 0.687
H28 -0.178 -0.465 3.181
H29 1.362 -1.259 3.511
H30 0.158 -2.069 2.518
H31 2.624 0.653 2.747
H32 1.170 1.569 2.336
H33 2.432 1.323 1.125

Forces:
C1 -0.001 0.012 -0.019
C2 0.056 -0.074 -0.012
O3 -0.050 -0.016 0.075
O4 0.104 0.012 -0.126
C5 3.963 -3.705 -2.720
C6 0.046 -0.094 -0.037
C7 0.033 -0.011 0.054
C8 -0.007 0.006 -0.052
C9 0.033 -0.012 -0.020
C10 -0.018 0.003 0.049
O11 -0.035 0.019 -0.025
C12 0.093 -0.076 -0.018
C13 0.003 0.010 0.040
C14 -0.013 -0.031 -0.011
C15 -0.006 -0.022 -0.021
H16 -0.001 0.004 -0.001
H17 -0.001 0.000 0.007
H18 0.007 -0.006 0.001
H19 -4.159 3.917 2.839
H20 -0.014 -0.003 0.001
H21 -0.004 0.004 -0.010
H22 -0.009 0.005 0.010
H23 0.001 0.001 -0.001
H24 0.007 -0.002 0.000
H25 -0.001 -0.004 -0.004
H26 0.000 0.005 -0.009
H27 -0.002 -0.006 -0.011
H28 -0.012 0.004 0.008
H29 -0.008 0.007 -0.009
H30 0.014 0.027 0.010
H31 0.006 0.004 -0.002
H32 -0.011 0.022 0.010
H33 -0.009 0.001 0.003

# CC(=O)OCN(C=O)CP(C)C

Positions:
C1 3.169 0.334 -2.829
C2 2.779 0.626 -1.414
O3 3.473 0.457 -0.446
O4 1.514 1.102 -1.346
C5 1.011 1.317 -0.016
N6 0.513 0.116 0.562
C7 1.212 -0.544 1.533
O8 0.846 -1.576 2.053
C9 -0.722 -0.445 0.037
P10 -2.211 0.451 0.689
C11 -2.304 -0.317 2.351
C12 -3.485 -0.540 -0.185
H13 2.706 -0.605 -3.129
H14 2.806 1.113 -3.494
H15 4.247 0.238 -2.894
H16 0.205 2.034 -0.146
H17 1.800 1.723 0.611
H18 2.146 -0.032 1.795
H19 -0.710 -0.370 -1.051
H20 -0.749 -1.371 0.286
H21 -3.212 0.022 2.848
H22 -1.451 -0.002 2.949
H23 -2.302 -1.406 2.295
H24 -3.482 -0.299 -1.247
H25 -3.323 -1.612 -0.058
H26 -4.468 -0.285 0.212

Forces:
C1 -0.018 0.017 -0.006
C2 0.006 0.012 -0.001
O3 0.012 -0.010 0.004
O4 -0.016 0.003 -0.006
C5 0.009 0.003 0.050
N6 0.047 0.133 -0.044
C7 0.015 0.033 -0.036
O8 -0.043 -0.028 -0.004
C9 0.251 5.843 -1.563
P10 -0.039 0.093 -0.009
C11 0.014 -0.026 -0.021
C12 -0.007 -0.012 0.019
H13 -0.001 -0.003 -0.005
H14 0.012 -0.012 0.011
H15 0.006 -0.005 0.000
H16 0.000 -0.004 -0.008
H17 -0.005 0.001 -0.014
H18 -0.005 0.000 0.004
H19 -0.005 0.076 -0.017
H20 -0.247 -6.119 1.651
H21 -0.001 -0.002 -0.001
H22 0.010 0.008 0.006
H23 -0.002 0.001 0.013
H24 0.005 0.000 -0.007
H25 -0.012 0.006 -0.010
H26 0.014 -0.008 -0.007